## Calculated bond dissociation enthalpies (gas phase, 298.15 K, from a machine-learned potential, ±0.5 kcal/mol)

### CC(C#N)NC(=O)c1ccccc1

{"bond": "C-H", "radicals_formed": "CC(C#N)NC(=O)c1cc[c]cc1 + hydrogen atom ([H])", "bond_dissociation_enthalpy_kcal_per_mol": 113.0}
{"bond": "C-H", "radicals_formed": "CC(C#N)NC(=O)c1c[c]ccc1 + hydrogen atom ([H])", "bond_dissociation_enthalpy_kcal_per_mol": 113.0}
{"bond": "C-H", "radicals_formed": "CC(C#N)NC(=O)c1[c]cccc1 + hydrogen atom ([H])", "bond_dissociation_enthalpy_kcal_per_mol": 111.0}
{"bond": "C-C", "radicals_formed": "C[CH]NC(=O)c1ccccc1 + [C]#N", "bond_dissociation_enthalpy_kcal_per_mol": 110.4}
{"bond": "N-H", "radicals_formed": "CC(C#N)[N]C(=O)c1ccccc1 + hydrogen atom ([H])", "bond_dissociation_enthalpy_kcal_per_mol": 107.4}
{"bond": "C-H", "radicals_formed": "[CH2]C(C#N)NC(=O)c1ccccc1 + hydrogen atom ([H])", "bond_dissociation_enthalpy_kcal_per_mol": 103.9}
{"bond": "C-C", "radicals_formed": "CC(C#N)N[C]=O + phenyl radical ([c]1ccccc1)", "bond_dissociation_enthalpy_kcal_per_mol": 102.5}
{"bond": "C-N", "radicals_formed": "CC([NH])C#N + O=[C]c1ccccc1", "bond_dissociation_enthalpy_kcal_per_mol": 97.0}
{"bond": "C-H", "radicals_formed": "C[C](C#N)NC(=O)c1ccccc1 + hydrogen atom ([H])", "bond_dissociation_enthalpy_kcal_per_mol": 86.0}
{"bond": "C-N", "radicals_formed": "C[CH]C#N + [NH]C(=O)c1ccccc1", "bond_dissociation_enthalpy_kcal_per_mol": 83.9}
{"bond": "C-C", "radicals_formed": "methyl radical ([CH3]) + N#C[CH]NC(=O)c1ccccc1", "bond_dissociation_enthalpy_kcal_per_mol": 75.7}

### Cc1nc(N=CC2CCNCC(NN)CN2)cc2ccccc12

{"bond": "C-H", "radicals_formed": "Cc1nc(N=CC2CCNCC(NN)CN2)[c]c2ccccc12 + hydrogen atom ([H])", "bond_dissociation_enthalpy_kcal_per_mol": 115.1}
{"bond": "C-H", "radicals_formed": "Cc1nc(N=CC2CCNCC(NN)CN2)cc2[c]cccc12 + hydrogen atom ([H])", "bond_dissociation_enthalpy_kcal_per_mol": 113.5}
{"bond": "C-H", "radicals_formed": "Cc1nc(N=CC2CCNCC(NN)CN2)cc2cc[c]cc12 + hydrogen atom ([H])", "bond_dissociation_enthalpy_kcal_per_mol": 112.9}
{"bond": "C-H", "radicals_formed": "Cc1nc(N=CC2CCNCC(NN)CN2)cc2c[c]ccc12 + hydrogen atom ([H])", "bond_dissociation_enthalpy_kcal_per_mol": 112.7}
{"bond": "C-H", "radicals_formed": "Cc1nc(N=CC2CCNCC(NN)CN2)cc2ccc[c]c12 + hydrogen atom ([H])", "bond_dissociation_enthalpy_kcal_per_mol": 112.4}
{"bond": "C-H", "radicals_formed": "Cc1nc(N=[C]C2CCNCC(NN)CN2)cc2ccccc12 + hydrogen atom ([H])", "bond_dissociation_enthalpy_kcal_per_mol": 99.6}
{"bond": "C-C", "radicals_formed": "methyl radical ([CH3]) + NNC1CNCCC(C=Nc2cc3ccccc3[c]n2)NC1", "bond_dissociation_enthalpy_kcal_per_mol": 98.3}
{"bond": "C-H", "radicals_formed": "Cc1nc(N=CC2[CH]CNCC(NN)CN2)cc2ccccc12 + hydrogen atom ([H])", "bond_dissociation_enthalpy_kcal_per_mol": 96.2}
{"bond": "N-H", "radicals_formed": "Cc1nc(N=CC2CCNCC(NN)C[N]2)cc2ccccc12 + hydrogen atom ([H])", "bond_dissociation_enthalpy_kcal_per_mol": 93.6}
{"bond": "C-N", "radicals_formed": "Cc1n[c]cc2ccccc12 + [N]=CC1CCNCC(NN)CN1", "bond_dissociation_enthalpy_kcal_per_mol": 91.7}
{"bond": "C-H", "radicals_formed": "Cc1nc(N=CC2CCNCC(NN)[CH]N2)cc2ccccc12 + hydrogen atom ([H])", "bond_dissociation_enthalpy_kcal_per_mol": 91.3}
{"bond": "C-H", "radicals_formed": "[CH2]c1nc(N=CC2CCNCC(NN)CN2)cc2ccccc12 + hydrogen atom ([H])", "bond_dissociation_enthalpy_kcal_per_mol": 90.5}
{"bond": "N-H", "radicals_formed": "Cc1nc(N=CC2CC[N]CC(NN)CN2)cc2ccccc12 + hydrogen atom ([H])", "bond_dissociation_enthalpy_kcal_per_mol": 89.0}
{"bond": "C-H", "radicals_formed": "Cc1nc(N=CC2C[CH]NCC(NN)CN2)cc2ccccc12 + hydrogen atom ([H])", "bond_dissociation_enthalpy_kcal_per_mol": 88.8}
{"bond": "C-H", "radicals_formed": "Cc1nc(N=CC2CCN[CH]C(NN)CN2)cc2ccccc12 + hydrogen atom ([H])", "bond_dissociation_enthalpy_kcal_per_mol": 88.5}
{"bond": "C-H", "radicals_formed": "Cc1nc(N=CC2CCNC[C](NN)CN2)cc2ccccc12 + hydrogen atom ([H])", "bond_dissociation_enthalpy_kcal_per_mol": 88.0}
{"bond": "C-C", "radicals_formed": "[CH]=Nc1cc2ccccc2c(C)n1 + NNC1CN[CH]CCNC1", "bond_dissociation_enthalpy_kcal_per_mol": 86.7}
{"bond": "N-H", "radicals_formed": "Cc1nc(N=CC2CCNCC(N[NH])CN2)cc2ccccc12 + hydrogen atom ([H])", "bond_dissociation_enthalpy_kcal_per_mol": 78.6}
{"bond": "N-H", "radicals_formed": "Cc1nc(N=CC2CCNCC([N]N)CN2)cc2ccccc12 + hydrogen atom ([H])", "bond_dissociation_enthalpy_kcal_per_mol": 78.4}
{"bond": "C-N", "radicals_formed": "Cc1nc(N=CC2CCNC[CH]CN2)cc2ccccc12 + [NH]N", "bond_dissociation_enthalpy_kcal_per_mol": 64.8}
{"bond": "C-H", "radicals_formed": "Cc1nc(N=C[C]2CCNCC(NN)CN2)cc2ccccc12 + hydrogen atom ([H])", "bond_dissociation_enthalpy_kcal_per_mol": 64.4}
{"bond": "N-N", "radicals_formed": "Cc1nc(N=CC2CCNCC([NH])CN2)cc2ccccc12 + amino radical ([NH2])", "bond_dissociation_enthalpy_kcal_per_mol": 63.8}

### CC(CCl)c1ccccc1

{"bond": "C-H", "radicals_formed": "CC(CCl)c1cc[c]cc1 + hydrogen atom ([H])", "bond_dissociation_enthalpy_kcal_per_mol": 113.0}
{"bond": "C-H", "radicals_formed": "CC(CCl)c1c[c]ccc1 + hydrogen atom ([H])", "bond_dissociation_enthalpy_kcal_per_mol": 112.6}
{"bond": "C-H", "radicals_formed": "CC(CCl)c1[c]cccc1 + hydrogen atom ([H])", "bond_dissociation_enthalpy_kcal_per_mol": 111.9}
{"bond": "C-H", "radicals_formed": "[CH2]C(CCl)c1ccccc1 + hydrogen atom ([H])", "bond_dissociation_enthalpy_kcal_per_mol": 101.7}
{"bond": "C-C", "radicals_formed": "C[CH]CCl + phenyl radical ([c]1ccccc1)", "bond_dissociation_enthalpy_kcal_per_mol": 99.8}
{"bond": "C-H", "radicals_formed": "CC([CH]Cl)c1ccccc1 + hydrogen atom ([H])", "bond_dissociation_enthalpy_kcal_per_mol": 97.9}
{"bond": "C-H", "radicals_formed": "C[C](CCl)c1ccccc1 + hydrogen atom ([H])", "bond_dissociation_enthalpy_kcal_per_mol": 86.9}
{"bond": "C-Cl", "radicals_formed": "[CH2]C(C)c1ccccc1 + chlorine atom ([Cl])", "bond_dissociation_enthalpy_kcal_per_mol": 85.2}
{"bond": "C-C", "radicals_formed": "methyl radical ([CH3]) + ClC[CH]c1ccccc1", "bond_dissociation_enthalpy_kcal_per_mol": 77.5}
{"bond": "C-C", "radicals_formed": "C[CH]c1ccccc1 + [CH2]Cl", "bond_dissociation_enthalpy_kcal_per_mol": 75.8}

### CCc1cc(O)ccc1C1CC1

{"bond": "C-H", "radicals_formed": "CCc1cc(O)[c]cc1C1CC1 + hydrogen atom ([H])", "bond_dissociation_enthalpy_kcal_per_mol": 113.3}
{"bond": "C-H", "radicals_formed": "CCc1[c]c(O)ccc1C1CC1 + hydrogen atom ([H])", "bond_dissociation_enthalpy_kcal_per_mol": 112.9}
{"bond": "C-C", "radicals_formed": "CCc1[c]ccc(O)c1 + [CH]1CC1", "bond_dissociation_enthalpy_kcal_per_mol": 112.2}
{"bond": "C-H", "radicals_formed": "CCc1cc(O)c[c]c1C1CC1 + hydrogen atom ([H])", "bond_dissociation_enthalpy_kcal_per_mol": 112.0}
{"bond": "C-O", "radicals_formed": "CCc1c[c]ccc1C1CC1 + hydroxyl radical ([OH])", "bond_dissociation_enthalpy_kcal_per_mol": 111.3}
{"bond": "C-H", "radicals_formed": "CCc1cc(O)ccc1C1[CH]C1 + hydrogen atom ([H])", "bond_dissociation_enthalpy_kcal_per_mol": 108.6}
{"bond": "C-H", "radicals_formed": "[CH2]Cc1cc(O)ccc1C1CC1 + hydrogen atom ([H])", "bond_dissociation_enthalpy_kcal_per_mol": 101.3}
{"bond": "C-C", "radicals_formed": "ethyl radical ([CH2]C) + Oc1c[c]c(C2CC2)cc1", "bond_dissociation_enthalpy_kcal_per_mol": 101.0}
{"bond": "C-H", "radicals_formed": "CCc1cc(O)ccc1[C]1CC1 + hydrogen atom ([H])", "bond_dissociation_enthalpy_kcal_per_mol": 96.4}
{"bond": "C-H", "radicals_formed": "C[CH]c1cc(O)ccc1C1CC1 + hydrogen atom ([H])", "bond_dissociation_enthalpy_kcal_per_mol": 87.2}
{"bond": "O-H", "radicals_formed": "CCc1cc([O])ccc1C1CC1 + hydrogen atom ([H])", "bond_dissociation_enthalpy_kcal_per_mol": 86.0}
{"bond": "C-C", "radicals_formed": "methyl radical ([CH3]) + [CH2]c1cc(O)ccc1C1CC1", "bond_dissociation_enthalpy_kcal_per_mol": 77.3}

### CC(C)C(=O)C=CC(O)CCl

{"bond": "O-H", "radicals_formed": "CC(C)C(=O)C=CC([O])CCl + hydrogen atom ([H])", "bond_dissociation_enthalpy_kcal_per_mol": 110.0}
{"bond": "C-H", "radicals_formed": "CC(C)C(=O)[C]=CC(O)CCl + hydrogen atom ([H])", "bond_dissociation_enthalpy_kcal_per_mol": 109.0}
{"bond": "C-H", "radicals_formed": "CC(C)C(=O)C=[C]C(O)CCl + hydrogen atom ([H])", "bond_dissociation_enthalpy_kcal_per_mol": 107.9}
{"bond": "C-H", "radicals_formed": "[CH2]C(C)C(=O)C=CC(O)CCl + hydrogen atom ([H])", "bond_dissociation_enthalpy_kcal_per_mol": 101.9}
{"bond": "C-H", "radicals_formed": "CC(C)C(=O)C=CC(O)[CH]Cl + hydrogen atom ([H])", "bond_dissociation_enthalpy_kcal_per_mol": 99.9}
{"bond": "C-C", "radicals_formed": "[CH]=CC(=O)C(C)C + O[CH]CCl", "bond_dissociation_enthalpy_kcal_per_mol": 96.7}
{"bond": "C-C", "radicals_formed": "CC(C)[C]=O + [CH]=CC(O)CCl", "bond_dissociation_enthalpy_kcal_per_mol": 96.6}
{"bond": "C-H", "radicals_formed": "C[C](C)C(=O)C=CC(O)CCl + hydrogen atom ([H])", "bond_dissociation_enthalpy_kcal_per_mol": 88.1}
{"bond": "C-Cl", "radicals_formed": "[CH2]C(O)C=CC(=O)C(C)C + chlorine atom ([Cl])", "bond_dissociation_enthalpy_kcal_per_mol": 86.4}
{"bond": "C-C", "radicals_formed": "isopropyl radical (C[CH]C) + O=[C]C=CC(O)CCl", "bond_dissociation_enthalpy_kcal_per_mol": 82.3}
{"bond": "C-O", "radicals_formed": "CC(C)C(=O)C=C[CH]CCl + hydroxyl radical ([OH])", "bond_dissociation_enthalpy_kcal_per_mol": 80.1}
{"bond": "C-C", "radicals_formed": "methyl radical ([CH3]) + C[CH]C(=O)C=CC(O)CCl", "bond_dissociation_enthalpy_kcal_per_mol": 79.3}
{"bond": "C-H", "radicals_formed": "CC(C)C(=O)C=C[C](O)CCl + hydrogen atom ([H])", "bond_dissociation_enthalpy_kcal_per_mol": 69.4}
{"bond": "C-C", "radicals_formed": "CC(C)C(=O)C=C[CH]O + [CH2]Cl", "bond_dissociation_enthalpy_kcal_per_mol": 58.5}

### CC(=O)N(C)CO

{"bond": "O-H", "radicals_formed": "CC(=O)N(C)C[O] + hydrogen atom ([H])", "bond_dissociation_enthalpy_kcal_per_mol": 107.2}
{"bond": "C-H", "radicals_formed": "[CH2]C(=O)N(C)CO + hydrogen atom ([H])", "bond_dissociation_enthalpy_kcal_per_mol": 98.9}
{"bond": "C-H", "radicals_formed": "[CH2]N(CO)C(C)=O + hydrogen atom ([H])", "bond_dissociation_enthalpy_kcal_per_mol": 92.6}
{"bond": "C-H", "radicals_formed": "CC(=O)N(C)[CH]O + hydrogen atom ([H])", "bond_dissociation_enthalpy_kcal_per_mol": 92.5}
{"bond": "C-N", "radicals_formed": "acetyl radical (C[C]=O) + C[N]CO", "bond_dissociation_enthalpy_kcal_per_mol": 92.1}
{"bond": "C-N", "radicals_formed": "C[N]C(C)=O + [CH2]O", "bond_dissociation_enthalpy_kcal_per_mol": 91.8}
{"bond": "C-O", "radicals_formed": "[CH2]N(C)C(C)=O + hydroxyl radical ([OH])", "bond_dissociation_enthalpy_kcal_per_mol": 91.1}
{"bond": "C-N", "radicals_formed": "CC(=O)[N]CO + methyl radical ([CH3])", "bond_dissociation_enthalpy_kcal_per_mol": 89.8}
{"bond": "C-C", "radicals_formed": "methyl radical ([CH3]) + CN([C]=O)CO", "bond_dissociation_enthalpy_kcal_per_mol": 87.8}